Reaction enthalpies from bond strengths, computed (gas phase, 298.15 K, bond dissociation enthalpies in kJ/mol, machine-learned potential, ±2 kJ/mol)

C=Cc1n[nH]c(C)n1 + Cl → CCl + C=Cc1nc[nH]n1
Broken: C-C in C=Cc1n[nH]c(C)n1 467, Cl-H in Cl 431
Formed: C-Cl in CCl 350, C-H in C=Cc1nc[nH]n1 494
ΔH = 898 - 844 = 54 kJ/mol